# Computed conformers (isolated molecules, atoms numbered as in the SMILES, hydrogens last, ±0.1 kcal/mol)

## Cc1nncc2c1[C@H](CO)[C@H](C)[C@@H]2Br

conformer	shape	ΔE (kcal/mol)
1	C7-C8-C9-O10 -43°; C8-C9-O10-H22 -56°	0.00
2	C7-C8-C9-O10 -61°; C8-C9-O10-H22 55°	0.86
3	C7-C8-C9-O10 65°; C8-C9-O10-H22 72°	1.14
4	C7-C8-C9-O10 -172°; C8-C9-O10-H22 -71°	2.83
5	C7-C8-C9-O10 86°; C8-C9-O10-H22 -179°	3.53

## Cc1nncc2c1[C@H](CO)[C@@H](C)[C@@H]2Br

conformer	shape	ΔE (kcal/mol)
1	C7-C8-C9-O10 67°; C8-C9-O10-H22 -174°	0.00
2	C7-C8-C9-O10 -54°; C8-C9-O10-H22 62°	0.09
3	C7-C8-C9-O10 -175°; C8-C9-O10-H22 179°	0.77
4	C7-C8-C9-O10 66°; C8-C9-O10-H22 72°	0.83
5	C7-C8-C9-O10 93°; C8-C9-O10-H22 -180°	1.76

## Cc1nnccc1CP(C)C

conformer	shape	ΔE (kcal/mol)
1	C6-C7-C8-P9 -99°; C7-C8-P9-C10 73°	0.00
2	C6-C7-C8-P9 -83°; C7-C8-P9-C10 -45°	0.66
3	C6-C7-C8-P9 67°; C7-C8-P9-C10 71°	0.69

## Cc1nnccc1S(=O)(=O)[C@H]1c2nsnc2N1CN

conformer	shape	ΔE (kcal/mol)
1	C6-C7-S8-O9 156°; C7-S8-C11-C12 -40°; C16-N17-C18-N19 -53°; N17-C18-N19-H28 59°	0.00
2	C6-C7-S8-O9 -159°; C7-S8-C11-C12 -43°; C16-N17-C18-N19 -53°; N17-C18-N19-H28 59°	0.06
3	C6-C7-S8-O9 156°; C7-S8-C11-C12 -39°; C16-N17-C18-N19 66°; N17-C18-N19-H28 58°	0.33
4	C6-C7-S8-O9 -143°; C7-S8-C11-C12 -151°; C16-N17-C18-N19 -62°; N17-C18-N19-H28 85°	1.41
5	C6-C7-S8-O9 149°; C7-S8-C11-C12 71°; C16-N17-C18-N19 -172°; N17-C18-N19-H28 52°	1.66

## Cc1nnccc1[Si](C)(C)C/C=N/O

conformer	shape	ΔE (kcal/mol)
1	C6-C7-Si8-C9 -10°; C7-Si8-C11-C12 49°; Si8-C11-C12-N13 -108°; C12-N13-O14-H29 -180°	0.00
2	C6-C7-Si8-C9 129°; C7-Si8-C11-C12 68°; Si8-C11-C12-N13 -112°; C12-N13-O14-H29 179°	0.17
3	C6-C7-Si8-C9 12°; C7-Si8-C11-C12 52°; Si8-C11-C12-N13 99°; C12-N13-O14-H29 -177°	0.19
4	C6-C7-Si8-C9 -120°; C7-Si8-C11-C12 73°; Si8-C11-C12-N13 -112°; C12-N13-O14-H29 179°	0.34
5	C6-C7-Si8-C9 145°; C7-Si8-C11-C12 -56°; Si8-C11-C12-N13 -99°; C12-N13-O14-H29 178°	0.38

## Cc1nnccc1[Si](C)(C)C/C=N\O

conformer	shape	ΔE (kcal/mol)
1	C6-C7-Si8-C9 130°; C7-Si8-C11-C12 57°; Si8-C11-C12-N13 -90°; C12-N13-O14-H29 178°	0.00
2	C6-C7-Si8-C9 -7°; C7-Si8-C11-C12 174°; Si8-C11-C12-N13 -90°; C12-N13-O14-H29 -178°	0.41
3	C6-C7-Si8-C9 -13°; C7-Si8-C11-C12 -57°; Si8-C11-C12-N13 -92°; C12-N13-O14-H29 -178°	0.45
4	C6-C7-Si8-C9 133°; C7-Si8-C11-C12 -179°; Si8-C11-C12-N13 -91°; C12-N13-O14-H29 -177°	0.81
5	C6-C7-Si8-C9 145°; C7-Si8-C11-C12 -60°; Si8-C11-C12-N13 -92°; C12-N13-O14-H29 -177°	0.88